Computed bond dissociation enthalpies (gas phase, 298.15 K, some bonds left out, ±0.5 kcal/mol)

**CNc1ncoc1SC**

| bond | radicals formed | bond dissociation enthalpy (kcal/mol) |
| --- | --- | --- |
| C-S | CNc1ncoc1[S] + methyl radical, [CH3] | 51.9 |
| C-N | methyl radical, [CH3] + CSc1ocnc1[NH] | 68.0 |
| N-H | C[N]c1ncoc1SC + hydrogen atom, [H] | 84.9 |
| C-S | CNc1[c]ocn1 + C[S] | 91.1 |
| C-H | [CH2]Nc1ncoc1SC + hydrogen atom, [H] | 92.4 |
| C-H | [CH2]Sc1ocnc1NC + hydrogen atom, [H] | 96.2 |
| C-N | C[NH] + CSc1[c]nco1 | 110.5 |
| C-H | CNc1n[c]oc1SC + hydrogen atom, [H] | 117.3 |

**CNc1ncon1**

| bond | radicals formed | bond dissociation enthalpy (kcal/mol) |
| --- | --- | --- |
| C-N | methyl radical, [CH3] + [NH]c1ncon1 | 80.9 |
| C-H | [CH2]Nc1ncon1 + hydrogen atom, [H] | 93.5 |
| N-H | C[N]c1ncon1 + hydrogen atom, [H] | 95.8 |
| C-N | C[NH] + [c]1ncon1 | 112.7 |
| C-H | CNc1n[c]on1 + hydrogen atom, [H] | 118.2 |

**CNc1nn(C)cc1C**

| bond | radicals formed | bond dissociation enthalpy (kcal/mol) |
| --- | --- | --- |
| C-N | methyl radical, [CH3] + Cc1cn(C)nc1[NH] | 69.5 |
| C-N | CNC1=N[N]C=C1C + methyl radical, [CH3] | 76.5 |
| N-H | C[N]c1nn(C)cc1C + hydrogen atom, [H] | 85.7 |
| C-H | [CH2]c1cn(C)nc1NC + hydrogen atom, [H] | 89.4 |
| C-H | [CH2]n1cc(C)c(NC)n1 + hydrogen atom, [H] | 92.0 |
| C-H | [CH2]Nc1nn(C)cc1C + hydrogen atom, [H] | 92.3 |
| C-N | C[NH] + Cc1[c]nn(C)c1 | 105.6 |
| C-C | CNc1[c]cn(C)n1 + methyl radical, [CH3] | 110.8 |
| C-H | CNc1nn(C)[c]c1C + hydrogen atom, [H] | 118.6 |

**CNc1nn[nH]n1**

| bond | radicals formed | bond dissociation enthalpy (kcal/mol) |
| --- | --- | --- |
| C-N | methyl radical, [CH3] + [NH]c1nn[nH]n1 | 78.9 |
| N-H | CNC1=N[N]N=N1 + hydrogen atom, [H] | 93.1 |
| C-H | [CH2]Nc1nn[nH]n1 + hydrogen atom, [H] | 93.1 |
| N-H | C[N]c1nn[nH]n1 + hydrogen atom, [H] | 94.1 |
| C-N | C[NH] + [c]1nn[nH]n1 | 113.0 |

**CNc1nnc(F)o1**

| bond | radicals formed | bond dissociation enthalpy (kcal/mol) |
| --- | --- | --- |
| C-N | methyl radical, [CH3] + [NH]c1nnc(F)o1 | 72.8 |
| N-H | C[N]c1nnc(F)o1 + hydrogen atom, [H] | 88.7 |
| C-H | [CH2]Nc1nnc(F)o1 + hydrogen atom, [H] | 94.8 |
| C-N | C[NH] + Fc1nn[c]o1 | 114.8 |
| C-F | CNc1nn[c]o1 + fluorine atom, [F] | 130.2 |

**CNc1nnc(F)s1**

| bond | radicals formed | bond dissociation enthalpy (kcal/mol) |
| --- | --- | --- |
| C-N | methyl radical, [CH3] + [NH]c1nnc(F)s1 | 72.4 |
| C-H | [CH2]Nc1nnc(F)s1 + hydrogen atom, [H] | 92.9 |
| C-N | C[NH] + Fc1nn[c]s1 | 104.9 |
| C-F | CNc1nn[c]s1 + fluorine atom, [F] | 122.2 |

**CNc1nnc(NO)o1**

| bond | radicals formed | bond dissociation enthalpy (kcal/mol) |
| --- | --- | --- |
| N-O | CNc1nnc([NH])o1 + hydroxyl radical, [OH] | 40.8 |
| C-N | methyl radical, [CH3] + [NH]c1nnc(NO)o1 | 70.6 |
| N-H | CNc1nnc([N]O)o1 + hydrogen atom, [H] | 75.7 |
| O-H | CNc1nnc(N[O])o1 + hydrogen atom, [H] | 76.7 |
| N-H | C[N]c1nnc(NO)o1 + hydrogen atom, [H] | 87.2 |
| C-N | CNc1nn[c]o1 + [NH]O | 93.0 |
| C-H | [CH2]Nc1nnc(NO)o1 + hydrogen atom, [H] | 94.6 |
| C-N | C[NH] + ONc1nn[c]o1 | 113.9 |

**CNc1nnc(S)[nH]1**

| bond | radicals formed | bond dissociation enthalpy (kcal/mol) |
| --- | --- | --- |
| C-N | methyl radical, [CH3] + [NH]c1nnc(S)[nH]1 | 67.3 |
| S-H | CNc1nnc([S])[nH]1 + hydrogen atom, [H] | 74.2 |
| N-H | CNC1=NN=C(S)[N]1 + hydrogen atom, [H] | 76.8 |
| N-H | C[N]c1nnc(S)[nH]1 + hydrogen atom, [H] | 83.9 |
| C-S | CNc1nn[c][nH]1 + sulfanyl radical, [SH] | 92.3 |
| C-H | [CH2]Nc1nnc(S)[nH]1 + hydrogen atom, [H] | 93.3 |
| C-N | C[NH] + Sc1nn[c][nH]1 | 108.5 |